**Calculated conformers (gas phase, atoms numbered as in the SMILES, hydrogens last, machine-learned potential, ±0.1 kcal/mol)**

CO[C@@H]1NC(=O)[C@@H]1c1ccncc1:

conformer: shape | energy above the lowest (kcal/mol)
1: C1-O2-C3-N4 -175°; C5-C7-C8-C9 142° | 0.00
2: C1-O2-C3-N4 38°; C5-C7-C8-C9 25° | 0.82
3: C1-O2-C3-N4 -74°; C5-C7-C8-C9 15° | 0.92
4: C1-O2-C3-N4 -156°; C5-C7-C8-C9 58° | 3.85

COC[C@@H]1C(=O)N[C@@H]1C(F)F:

1: C1-O2-C3-C4 -175°; O2-C3-C4-C5 49°; N7-C8-C9-F10 74° | 0.00
2: C1-O2-C3-C4 178°; O2-C3-C4-C5 164°; N7-C8-C9-F10 70° | 0.84
3: C1-O2-C3-C4 178°; O2-C3-C4-C5 167°; N7-C8-C9-F10 170° | 1.98
4: C1-O2-C3-C4 65°; O2-C3-C4-C5 157°; N7-C8-C9-F10 172° | 2.70
5: C1-O2-C3-C4 77°; O2-C3-C4-C5 -90°; N7-C8-C9-F10 -176° | 2.92

COC[C@@H]1C(=O)N[C@H]1C(F)F:

1: C1-O2-C3-C4 -176°; O2-C3-C4-C5 54°; N7-C8-C9-F10 172° | 0.00
2: C1-O2-C3-C4 179°; O2-C3-C4-C5 168°; N7-C8-C9-F10 -66° | 0.73
3: C1-O2-C3-C4 -174°; O2-C3-C4-C5 54°; N7-C8-C9-F10 57° | 1.03
4: C1-O2-C3-C4 -172°; O2-C3-C4-C5 55°; N7-C8-C9-F10 53° | 1.07
5: C1-O2-C3-C4 -111°; O2-C3-C4-C5 51°; N7-C8-C9-F10 57° | 2.02

COC[C@@H]1C(=O)N[C@@H]1F:

1: C1-O2-C3-C4 -177°; O2-C3-C4-C5 179° | 0.00
2: C1-O2-C3-C4 75°; O2-C3-C4-C5 -93° | 1.23
3: C1-O2-C3-C4 83°; O2-C3-C4-C5 180° | 1.71
4: C1-O2-C3-C4 180°; O2-C3-C4-C5 35° | 1.74
5: C1-O2-C3-C4 176°; O2-C3-C4-C5 -87° | 1.75

17
COC[C@@H]1C(=O)N[C@@H]1F conformer 1, 0.00 kcal/mol
C 2.7853 -0.1193 -0.4912
O 1.6219 -0.3614 0.2679
C 0.4663 -0.3128 -0.5353
C -0.7255 -0.5114 0.3603
C -2.1090 -0.4777 -0.3139
O -2.6765 -1.1128 -1.1558
N -2.4896 0.5881 0.4726
C -1.2353 0.7131 1.1556
F -0.5870 1.8879 0.8512
H 2.9069 -0.8723 -1.2752
H 3.6308 -0.1685 0.1878
H 2.7514 0.8704 -0.9553
H 0.4830 -1.1078 -1.2895
H 0.4008 0.6487 -1.0554
H -0.5934 -1.3977 0.9782
H -3.3575 1.0900 0.5592
H -1.2726 0.6435 2.2386

17
COC[C@@H]1C(=O)N[C@@H]1F conformer 2, 1.23 kcal/mol
C 0.5539 2.3861 0.3568
O -0.6947 1.9474 -0.1487
C -0.6285 0.6805 -0.7500
C -0.5333 -0.4495 0.2697
C 0.8552 -0.9696 0.6969
O 1.8026 -0.5464 1.2960
N 0.5854 -2.2054 0.1471
C -0.7329 -1.8753 -0.2941
F -0.8650 -1.9145 -1.6665
H 1.3029 2.4134 -0.4398
H 0.3999 3.3908 0.7386
H 0.9219 1.7408 1.1558
H -1.5523 0.5585 -1.3128
H 0.2058 0.6276 -1.4573
H -1.1708 -0.2266 1.1242
H 1.0878 -3.0771 0.1705
H -1.5380 -2.4807 0.1136

17
COC[C@@H]1C(=O)N[C@@H]1F conformer 3, 1.71 kcal/mol
C 0.4497 2.2379 -1.3134
O 0.6424 0.8578 -1.5319
C 0.9624 0.1575 -0.3494
C -0.2739 -0.1949 0.4509
C -0.0587 -0.9701 1.7638
O 0.5009 -0.7700 2.8035
N -0.8197 -2.0189 1.2945
C -1.0750 -1.4422 0.0070
F -0.4869 -2.1524 -1.0125
H 1.3600 2.7024 -0.9248
H 0.2013 2.6806 -2.2731
H -0.3679 2.4353 -0.6143
H 1.4781 -0.7505 -0.6536
H 1.6377 0.7451 0.2806
H -0.9066 0.6767 0.6120
H -1.1230 -2.8792 1.7194
H -2.1207 -1.3152 -0.2586

17
COC[C@@H]1C(=O)N[C@@H]1F conformer 4, 1.74 kcal/mol
C -1.9395 0.7156 -1.5448
O -0.8341 0.1227 -0.9049
C -0.2514 0.9928 0.0297
C 0.9173 0.2964 0.6817
C 1.7292 -0.6553 -0.2200
O 2.4517 -0.5456 -1.1669
N 1.3599 -1.7346 0.5562
C 0.6178 -0.9729 1.5138
F -0.7099 -1.3137 1.5889
H -1.6455 1.6278 -2.0729
H -2.7258 0.9617 -0.8249
H -2.3219 -0.0049 -2.2609
H 0.1042 1.9021 -0.4688
H -0.9832 1.2873 0.7922
H 1.5504 1.0111 1.2046
H 1.6793 -2.6887 0.5657
H 1.0013 -1.0019 2.5315

COC[C@@H]1C(=O)N[C@H]1F:

1: C1-O2-C3-C4 -174°; O2-C3-C4-C5 55° | 0.00
2: C1-O2-C3-C4 180°; O2-C3-C4-C5 169° | 1.01
3: C1-O2-C3-C4 -112°; O2-C3-C4-C5 51° | 1.05
4: C1-O2-C3-C4 76°; O2-C3-C4-C5 165° | 1.86

17
COC[C@@H]1C(=O)N[C@H]1F conformer 1, 0.00 kcal/mol
C -0.8728 -2.4044 -0.2070
O -0.2802 -1.1669 0.1191
C -0.8364 -0.1081 -0.6251
C -0.0468 1.1367 -0.3187
C 1.4706 1.0106 -0.5469
O 2.1801 0.6964 -1.4587
N 1.7190 1.3471 0.7660
C 0.3379 1.4001 1.1508
F -0.0408 2.6385 1.6185
H -1.9504 -2.3859 -0.0194
H -0.7003 -2.6552 -1.2568
H -0.4121 -3.1586 0.4232
H -1.8925 0.0270 -0.3640
H -0.7737 -0.3184 -1.6989
H -0.4813 2.0175 -0.7866
H 2.5545 1.2603 1.3200
H 0.0252 0.6633 1.8844

17
COC[C@@H]1C(=O)N[C@H]1F conformer 2, 1.01 kcal/mol
C 0.7880 -1.2526 -2.3914
O 0.6504 -0.1676 -1.5000
C 0.4658 -0.6115 -0.1776
C 0.3294 0.5960 0.7108
C -0.1482 0.2683 2.1375
O 0.2445 -0.4080 3.0450
N -1.2946 1.0073 1.9466
C -0.9836 1.3934 0.5994
F -0.8047 2.7488 0.4639
H 0.9164 -0.8398 -3.3871
H -0.1018 -1.8889 -2.3753
H 1.6595 -1.8617 -2.1364
H 1.3141 -1.2196 0.1546
H -0.4348 -1.2373 -0.1085
H 1.2050 1.2387 0.6618
H -2.1098 1.1496 2.5188
H -1.6955 1.0850 -0.1622

17
COC[C@@H]1C(=O)N[C@H]1F conformer 3, 1.05 kcal/mol
C 1.0282 1.5504 1.3956
O 1.2537 0.5354 0.4314
C 0.6010 0.7757 -0.8010
C -0.4956 -0.2424 -1.0100
C -1.4664 -0.3943 0.1736
O -2.1549 0.3436 0.8223
N -1.1708 -1.7337 0.2796
C -0.1484 -1.7177 -0.7283
F -0.4112 -2.5728 -1.7727
H 1.5247 1.2321 2.3076
H 1.4589 2.4994 1.0673
H -0.0377 1.6829 1.5896
H 0.1721 1.7801 -0.8261
H 1.3388 0.7013 -1.6021
H -0.9944 -0.1232 -1.9703
H -1.3560 -2.3902 1.0199
H 0.8580 -1.9265 -0.3764

17
COC[C@@H]1C(=O)N[C@H]1F conformer 4, 1.86 kcal/mol
C 0.8063 2.2226 -0.9822
O 0.0748 1.1133 -1.4608
C 0.5352 -0.1132 -0.9424
C 0.1068 -0.3376 0.4942
C 0.2611 -1.7937 0.9699
O 1.1633 -2.5734 1.0844
N -1.1012 -1.9029 1.1441
C -1.3983 -0.5638 0.7238
F -1.9290 0.2062 1.7329
H 0.4421 3.0959 -1.5142
H 0.6616 2.3782 0.0895
H 1.8744 2.0978 -1.1813
H 1.6254 -0.1836 -1.0135
H 0.1071 -0.8902 -1.5767
H 0.5191 0.3941 1.1851
H -1.6906 -2.6831 1.3818
H -2.0581 -0.4663 -0.1346

COC[C@@H]1C(=O)N[C@@H]1OC(C)=O:

1: C1-O2-C3-C4 -177°; O2-C3-C4-C5 -180°; N7-C8-O9-C10 69°; C8-O9-C10-C11 179° | 0.00
2: C1-O2-C3-C4 -178°; O2-C3-C4-C5 180°; N7-C8-O9-C10 70°; C8-O9-C10-C11 180° | 0.02
3: C1-O2-C3-C4 179°; O2-C3-C4-C5 169°; N7-C8-O9-C10 162°; C8-O9-C10-C11 172° | 1.40
4: C1-O2-C3-C4 175°; O2-C3-C4-C5 -84°; N7-C8-O9-C10 69°; C8-O9-C10-C11 179° | 1.85
5: C1-O2-C3-C4 -173°; O2-C3-C4-C5 57°; N7-C8-O9-C10 -170°; C8-O9-C10-C11 176° | 2.13